# Calculated geometry and vibrations (isolated molecules, Å, at the energy minimum)

## CC(=O)Nc1c[nH]c(Cl)n1, C5H6ClN3O

Vibrational wavenumbers, cm⁻¹: 47, 64, 100, 136, 212, 250, 342, 356, 418, 493, 505, 507, 609, 632, 654, 708, 753, 801, 969, 989, 1013, 1043, 1060, 1100, 1218, 1254, 1302, 1357, 1409, 1478, 1490, 1493, 1500, 1581, 1634, 1748, 3058, 3137, 3157, 3326, 3655, 3682
Zero-point energy: 73.3 kcal/mol
Entropy at 298.15 K (vibrations below 60 cm^-1 counted as 60): 410.0 J/(mol K)
Rotational constants (GHz): 4.374, 0.507, 0.456

16
C5H6ClN3O
C -0.629 -0.219 2.976
C -0.415 0.351 1.597
O -0.590 1.528 1.339
N -0.029 -0.548 0.648
C 0.200 -0.225 -0.685
C 0.106 0.975 -1.332
N 0.458 0.677 -2.639
C 0.731 -0.643 -2.686
Cl 1.209 -1.395 -4.136
N 0.590 -1.235 -1.532
H -0.192 -1.208 3.101
H -0.198 0.465 3.701
H -1.699 -0.279 3.165
H 0.115 -1.512 0.891
H -0.164 1.955 -0.996
H 0.506 1.313 -3.412

## CC(=O)Nc1c[nH]c(S(C)(=O)=O)n1, C6H9N3O3S

Vibrational wavenumbers, cm⁻¹: 14, 43, 50, 99, 102, 123, 178, 212, 263, 276, 312, 356, 377, 402, 459, 498, 508, 563, 605, 623, 632, 680, 714, 783, 788, 802, 966, 972, 981, 997, 1018, 1043, 1060, 1106, 1172, 1231, 1252, 1312, 1353, 1366, 1386, 1409, 1457, 1462, 1471, 1480, 1497, 1500, 1578, 1613, 1752, 3060, 3062, 3144, 3153, 3169, 3181, 3324, 3647, 3652
Zero-point energy: 103.3 kcal/mol
Entropy at 298.15 K (vibrations below 60 cm^-1 counted as 60): 481.5 J/(mol K)
Rotational constants (GHz): 2.206, 0.318, 0.297

22
C6H9N3O3S
C 3.190 1.523 2.450
C 2.079 0.552 2.147
O 1.700 -0.283 2.947
N 1.527 0.666 0.904
C 0.505 -0.143 0.425
C -0.142 -1.200 1.026
N -1.062 -1.607 0.094
C -0.919 -0.814 -0.988
S -1.935 -1.038 -2.400
C -2.756 0.512 -2.537
O -1.121 -1.212 -3.558
O -2.878 -2.046 -2.007
N 0.018 0.095 -0.826
H 4.114 0.963 2.576
H 3.329 2.270 1.671
H 2.969 2.018 3.392
H 1.869 1.359 0.261
H -0.021 -1.656 1.988
H -1.726 -2.360 0.161
H -3.360 0.674 -1.649
H -2.001 1.284 -2.653
H -3.380 0.445 -3.425

## CC(=O)Nc1c[nH]c(S)n1, C5H7N3OS

Vibrational wavenumbers, cm⁻¹: 30, 41, 64, 100, 131, 206, 237, 338, 351, 400, 486, 495, 498, 602, 632, 655, 711, 745, 801, 909, 968, 993, 1014, 1045, 1059, 1099, 1224, 1258, 1295, 1355, 1408, 1474, 1480, 1496, 1508, 1581, 1638, 1748, 2729, 3058, 3137, 3157, 3326, 3654, 3678
Zero-point energy: 78.4 kcal/mol
Entropy at 298.15 K (vibrations below 60 cm^-1 counted as 60): 430.9 J/(mol K)
Rotational constants (GHz): 4.258, 0.512, 0.459

17
C5H7N3OS
C 0.712 -0.972 3.039
C 0.258 -1.075 1.605
O -0.074 -2.130 1.097
N 0.265 0.096 0.908
C -0.092 0.215 -0.430
C -0.529 -0.726 -1.317
N -0.731 -0.011 -2.489
C -0.410 1.280 -2.244
S -0.524 2.512 -3.480
N -0.017 1.462 -1.004
H 1.709 -1.400 3.121
H 0.737 0.053 3.405
H 0.041 -1.563 3.657
H 0.542 0.950 1.358
H -0.706 -1.777 -1.222
H -1.057 -0.387 -3.360
H -0.125 3.475 -2.645

## CC(=O)Nc1nc(C=O)c[nH]1, C6H7N3O2

Vibrational wavenumbers, cm⁻¹: 19, 63, 96, 127, 139, 232, 246, 324, 350, 371, 515, 524, 621, 629, 633, 720, 740, 768, 799, 809, 964, 1011, 1018, 1028, 1046, 1062, 1106, 1247, 1267, 1300, 1376, 1409, 1426, 1460, 1480, 1504, 1530, 1589, 1650, 1740, 1748, 2969, 3063, 3149, 3154, 3295, 3590, 3652
Zero-point energy: 85.1 kcal/mol
Entropy at 298.15 K (vibrations below 60 cm^-1 counted as 60): 421.8 J/(mol K)
Rotational constants (GHz): 4.597, 0.515, 0.464

18
C6H7N3O2
C -1.669 -1.404 2.747
C -1.025 -1.285 1.394
O -0.977 -2.220 0.611
N -0.497 -0.061 1.097
C 0.134 0.264 -0.095
N 0.627 1.444 -0.355
C 1.144 1.317 -1.633
C 1.798 2.440 -2.301
O 2.263 2.383 -3.419
C 0.947 0.048 -2.112
N 0.295 -0.621 -1.111
H -1.165 -2.194 3.298
H -1.632 -0.482 3.322
H -2.705 -1.703 2.608
H -0.555 0.690 1.762
H 1.841 3.364 -1.703
H 1.210 -0.409 -3.047
H -0.034 -1.573 -1.061

## CC(=O)Nc1nc(OC(C)=O)c[nH]1, C7H9N3O3

Vibrational wavenumbers, cm⁻¹: 24, 42, 53, 75, 105, 107, 112, 209, 267, 278, 341, 379, 396, 457, 519, 571, 599, 621, 634, 653, 679, 736, 746, 764, 810, 938, 968, 1006, 1025, 1044, 1061, 1070, 1071, 1115, 1244, 1261, 1280, 1316, 1392, 1409, 1413, 1463, 1480, 1482, 1488, 1505, 1572, 1598, 1648, 1739, 1810, 3061, 3067, 3144, 3145, 3154, 3184, 3340, 3615, 3654
Zero-point energy: 105.7 kcal/mol
Entropy at 298.15 K (vibrations below 60 cm^-1 counted as 60): 478.6 J/(mol K)
Rotational constants (GHz): 3.391, 0.326, 0.299

22
C7H9N3O3
C 0.451 1.971 -4.181
C -0.263 1.350 -3.012
O -1.475 1.212 -2.986
N 0.535 0.959 -1.977
C 0.083 0.374 -0.803
N 0.889 0.005 0.163
C 0.046 -0.511 1.105
O 0.648 -0.978 2.242
C -0.103 -1.520 3.230
C 0.774 -1.926 4.374
O -1.297 -1.636 3.182
C -1.264 -0.457 0.716
N -1.212 0.129 -0.539
H 0.145 1.453 -5.086
H 1.534 1.935 -4.089
H 0.133 3.008 -4.266
H 1.531 1.081 -2.029
H 0.197 -2.516 5.076
H 1.630 -2.489 4.010
H 1.150 -1.032 4.868
H -2.176 -0.761 1.183
H -1.956 0.350 -1.182